**Bond dissociation enthalpies (calculated, isolated molecules, 298.15 K, some bonds left out, ±2 kJ/mol)**

NCc1ccc(C(F)(F)F)s1:

| bond | radicals formed | bond dissociation enthalpy (kJ/mol) |
| --- | --- | --- |
| C-N | [NH2] + [CH2]c1ccc(C(F)(F)F)s1 | 296.2 |
| C-C | [CH2]N + FC(F)(F)c1cc[c]s1 | 421.9 |
| C-C | NCc1cc[c]s1 + F[C](F)F | 473.4 |
| C-F | NCc1ccc([C](F)F)s1 + [F] | 490.3 |
| N-H | [NH]Cc1ccc(C(F)(F)F)s1 + [H] | 420.4 |
| C-H | N[CH]c1ccc(C(F)(F)F)s1 + [H] | 328.9 |
| C-H | NCc1[c]cc(C(F)(F)F)s1 + [H] | 483.0 |
| C-H | NCc1c[c]c(C(F)(F)F)s1 + [H] | 488.4 |

COCCSCCCO:

| bond | radicals formed | bond dissociation enthalpy (kJ/mol) |
| --- | --- | --- |
| C-O | [CH3] + [O]CCSCCCO | 351.2 |
| C-O | C[O] + [CH2]CSCCCO | 362.8 |
| C-C | [CH2]OC + [CH2]SCCCO | 338.4 |
| C-S | [CH2]COC + OCCC[S] | 316.1 |
| C-S | COCC[S] + [CH2]CCO | 317.3 |
| C-C | [CH2]SCCOC + [CH2]CO | 352.5 |
| C-C | [CH2]CSCCOC + [CH2]O | 368.2 |
| C-O | [CH2]CCSCCOC + [OH] | 402.9 |
| C-H | [CH2]OCCSCCCO + [H] | 407.5 |
| C-H | CO[CH]CSCCCO + [H] | 391.4 |
| C-H | COC[CH]SCCCO + [H] | 397.2 |
| C-H | COCCS[CH]CCO + [H] | 387.0 |
| C-H | COCCSC[CH]CO + [H] | 407.1 |
| C-H | COCCSCC[CH]O + [H] | 398.3 |
| O-H | COCCSCCC[O] + [H] | 445.8 |

CN(C)c1cc(C(N)=O)ccn1:

| bond | radicals formed | bond dissociation enthalpy (kJ/mol) |
| --- | --- | --- |
| C-N | [CH3] + C[N]c1cc(C(N)=O)ccn1 | 312.0 |
| C-N | C[N]C + NC(=O)c1c[c]ncc1 | 406.6 |
| C-C | CN(C)c1c[c]ccn1 + N[C]=O | 416.5 |
| C-N | CN(C)c1cc([C]=O)ccn1 + [NH2] | 414.8 |
| C-H | [CH2]N(C)c1cc(C(N)=O)ccn1 + [H] | 380.2 |
| C-H | CN(C)c1[c]c(C(N)=O)ccn1 + [H] | 461.4 |
| N-H | CN(C)c1cc(C([NH])=O)ccn1 + [H] | 465.3 |
| C-H | CN(C)c1cc(C(N)=O)[c]cn1 + [H] | 472.3 |
| C-H | CN(C)c1cc(C(N)=O)c[c]n1 + [H] | 446.8 |

COc1ccn(C#CC2CCC(CCF)N2B(O)O)n1:

| bond | radicals formed | bond dissociation enthalpy (kJ/mol) |
| --- | --- | --- |
| C-O | [CH3] + [O]c1ccn(C#CC2CCC(CCF)N2B(O)O)n1 | 271.9 |
| C-O | C[O] + OB(O)N1C(C#Cn2cc[c]n2)CCC1CCF | 453.0 |
| C-N | COC1=N[N]C=C1 + [C]#CC1CCC(CCF)N1B(O)O | 461.8 |
| C-C | [C]#Cn1ccc(OC)n1 + OB(O)N1[CH]CCC1CCF | 437.1 |
| C-C | COc1ccn(C#CC2CC[CH]N2B(O)O)n1 + [CH2]CF | 345.9 |
| C-C | [CH2]C1CCC(C#Cn2ccc(OC)n2)N1B(O)O + [CH2]F | 389.9 |
| C-F | [CH2]CC1CCC(C#Cn2ccc(OC)n2)N1B(O)O + [F] | 472.4 |
| B-N | COc1ccn(C#CC2CCC(CCF)[N]2)n1 + O[B]O | 489.1 |
| B-O | COc1ccn(C#CC2CCC(CCF)N2[B]O)n1 + [OH] | 600.9 |
| C-H | [CH2]Oc1ccn(C#CC2CCC(CCF)N2B(O)O)n1 + [H] | 413.3 |
| C-H | COc1[c]cn(C#CC2CCC(CCF)N2B(O)O)n1 + [H] | 509.9 |
| C-H | COc1c[c]n(C#CC2CCC(CCF)N2B(O)O)n1 + [H] | 503.1 |
| C-H | COc1ccn(C#C[C]2CCC(CCF)N2B(O)O)n1 + [H] | 339.2 |
| C-H | COc1ccn(C#CC2[CH]CC(CCF)N2B(O)O)n1 + [H] | 421.6 |
| C-H | COc1ccn(C#CC2C[CH]C(CCF)N2B(O)O)n1 + [H] | 412.2 |
| C-H | COc1ccn(C#CC2CC[C](CCF)N2B(O)O)n1 + [H] | 387.9 |
| C-H | COc1ccn(C#CC2CCC([CH]CF)N2B(O)O)n1 + [H] | 407.1 |
| C-H | COc1ccn(C#CC2CCC(C[CH]F)N2B(O)O)n1 + [H] | 414.8 |
| O-H | COc1ccn(C#CC2CCC(CCF)N2B([O])O)n1 + [H] | 482.9 |

Sc1cccc2ccc(C3CC3)cc12:

| bond | radicals formed | bond dissociation enthalpy (kJ/mol) |
| --- | --- | --- |
| C-S | [SH] + [c]1cccc2ccc(C3CC3)cc12 | 367.4 |
| C-C | Sc1cccc2cc[c]cc12 + [CH]1CC1 | 472.8 |
| S-H | [S]c1cccc2ccc(C3CC3)cc12 + [H] | 326.2 |
| C-H | Sc1[c]ccc2ccc(C3CC3)cc12 + [H] | 473.9 |
| C-H | Sc1c[c]cc2ccc(C3CC3)cc12 + [H] | 472.4 |
| C-H | Sc1cc[c]c2ccc(C3CC3)cc12 + [H] | 473.7 |
| C-H | Sc1cccc2[c]cc(C3CC3)cc12 + [H] | 472.3 |
| C-H | Sc1cccc2c[c]c(C3CC3)cc12 + [H] | 469.4 |
| C-H | Sc1cccc2ccc([C]3CC3)cc12 + [H] | 404.2 |
| C-H | Sc1cccc2ccc(C3[CH]C3)cc12 + [H] | 452.9 |
| C-H | Sc1cccc2ccc(C3CC3)[c]c12 + [H] | 465.5 |

O=C(Nc1cccnc1)c1cc(C(F)F)cnn1:

| bond | radicals formed | bond dissociation enthalpy (kJ/mol) |
| --- | --- | --- |
| C-N | O=[C]c1cc(C(F)F)cnn1 + [NH]c1cccnc1 | 387.5 |
| C-C | O=[C]Nc1cccnc1 + FC(F)c1c[c]nnc1 | 429.2 |
| C-C | O=C(Nc1cccnc1)c1c[c]cnn1 + F[CH]F | 430.6 |
| C-F | O=C(Nc1cccnc1)c1cc([CH]F)cnn1 + [F] | 442.2 |
| N-H | O=C([N]c1cccnc1)c1cc(C(F)F)cnn1 + [H] | 431.6 |
| C-H | O=C(Nc1[c]ccnc1)c1cc(C(F)F)cnn1 + [H] | 474.2 |
| C-H | O=C(Nc1c[c]cnc1)c1cc(C(F)F)cnn1 + [H] | 473.3 |
| C-H | O=C(Nc1cc[c]nc1)c1cc(C(F)F)cnn1 + [H] | 454.2 |
| C-H | O=C(Nc1[c]nccc1)c1cc(C(F)F)cnn1 + [H] | 445.5 |
| C-H | O=C(Nc1cccnc1)c1[c]c(C(F)F)cnn1 + [H] | 481.9 |
| C-H | O=C(Nc1cccnc1)c1cc([C](F)F)cnn1 + [H] | 384.8 |
| C-H | O=C(Nc1cccnc1)c1cc(C(F)F)[c]nn1 + [H] | 461.0 |

NC(=O)c1ccc2c(C3CC3)c[nH]c2c1:

| bond | radicals formed | bond dissociation enthalpy (kJ/mol) |
| --- | --- | --- |
| C-N | [NH2] + O=[C]c1ccc2c(C3CC3)c[nH]c2c1 | 407.3 |
| C-C | N[C]=O + [c]1ccc2c(C3CC3)c[nH]c2c1 | 426.9 |
| C-C | NC(=O)c1ccc2[c]c[nH]c2c1 + [CH]1CC1 | 500.5 |
| N-H | [NH]C(=O)c1ccc2c(C3CC3)c[nH]c2c1 + [H] | 460.5 |
| C-H | NC(=O)c1[c]cc2c(C3CC3)c[nH]c2c1 + [H] | 464.4 |
| C-H | NC(=O)c1c[c]c2c(C3CC3)c[nH]c2c1 + [H] | 471.9 |
| C-H | NC(=O)c1ccc2c([C]3CC3)c[nH]c2c1 + [H] | 407.9 |
| C-H | NC(=O)c1ccc2c(C3[CH]C3)c[nH]c2c1 + [H] | 455.0 |
| C-H | NC(=O)c1ccc2c(C3CC3)[c][nH]c2c1 + [H] | 498.9 |
| N-H | NC(=O)c1ccc2c(c1)[N]C=C2C1CC1 + [H] | 372.3 |
| C-H | NC(=O)c1[c]c2[nH]cc(C3CC3)c2cc1 + [H] | 470.6 |

CS(=O)(=O)CNS(=O)(=O)CC1CC1:

| bond | radicals formed | bond dissociation enthalpy (kJ/mol) |
| --- | --- | --- |
| C-S | [CH3] + O=[S](=O)CNS(=O)(=O)CC1CC1 | 305.9 |
| C-S | C[S](=O)=O + [CH2]NS(=O)(=O)CC1CC1 | 286.0 |
| C-N | [CH2]S(C)(=O)=O + [NH]S(=O)(=O)CC1CC1 | 384.5 |
| N-S | CS(=O)(=O)C[NH] + O=[S](=O)CC1CC1 | 316.8 |
| C-S | CS(=O)(=O)CN[S](=O)=O + [CH2]C1CC1 | 315.4 |
| C-C | [CH2]S(=O)(=O)NCS(C)(=O)=O + [CH]1CC1 | 429.6 |
| C-H | [CH2]S(=O)(=O)CNS(=O)(=O)CC1CC1 + [H] | 439.8 |
| C-H | CS(=O)(=O)[CH]NS(=O)(=O)CC1CC1 + [H] | 392.0 |
| N-H | CS(=O)(=O)C[N]S(=O)(=O)CC1CC1 + [H] | 432.7 |
| C-H | CS(=O)(=O)CNS(=O)(=O)[CH]C1CC1 + [H] | 410.8 |
| C-H | CS(=O)(=O)CNS(=O)(=O)C[C]1CC1 + [H] | 451.0 |
| C-H | CS(=O)(=O)CNS(=O)(=O)CC1[CH]C1 + [H] | 457.8 |